**Proton affinities, computed (isolated molecules, 298.15 K, machine-learned potential, ±2 kJ/mol)**

CCN1CCN(C(N)=O)CC1

| ion formed | atom | proton affinity (kJ/mol) |
| --- | --- | --- |
| CC[NH+]1CCN(C(N)=O)CC1 | N | 961.0 |
| CCN1CCN(C(N)=[OH+])CC1 | O | 920.3 |

CCN1CCN(C=O)CC1

| ion formed | atom | proton affinity (kJ/mol) |
| --- | --- | --- |
| CC[NH+]1CCN(C=O)CC1 | N | 937.6 |
| CCN1CCN(C=[OH+])CC1 | O | 889.8 |

CCN1CCN(CO)CC1

| ion formed | atom | proton affinity (kJ/mol) |
| --- | --- | --- |
| CC[NH+]1CCN(CO)CC1 | N | 976.4 |
| CCN1CC[NH+](CO)CC1 | N | 954.5 |

CCN1CCN(Cc2ccccc2)CC1

| ion formed | atom | proton affinity (kJ/mol) |
| --- | --- | --- |
| CCN1CC[NH+](Cc2ccccc2)CC1 | N | 983.0 |
| CC[NH+]1CCN(Cc2ccccc2)CC1 | N | 978.9 |

CCN1CCN(N)CC1

| ion formed | atom | proton affinity (kJ/mol) |
| --- | --- | --- |
| CC[NH+]1CCN(N)CC1 | N | 966.6 |
| CCN1CC[NH+](N)CC1 | N | 945.5 |

CCN1CCN(OC(C)=O)CC1

| ion formed | atom | proton affinity (kJ/mol) |
| --- | --- | --- |
| CC[NH+]1CCN(OC(C)=O)CC1 | N | 968.4 |
| CCN1CC[NH+](OC(C)=O)CC1 | N | 958.4 |
| CCN1CCN(OC(C)=[OH+])CC1 | O | 905.7 |

CCN1CCN(SC)CC1

| ion formed | atom | proton affinity (kJ/mol) |
| --- | --- | --- |
| CC[NH+]1CCN(SC)CC1 | N | 963.7 |
| CCN1CC[NH+](SC)CC1 | N | 931.1 |
| CCN1CCN([SH+]C)CC1 | S | 845.3 |

CCN1CCN(c2ccccc2)CC1

| ion formed | atom | proton affinity (kJ/mol) |
| --- | --- | --- |
| CC[NH+]1CCN(c2ccccc2)CC1 | N | 969.5 |
| CCN1CC[NH+](c2ccccc2)CC1 | N | 962.2 |